# Reaction enthalpies from bond strengths (calculated, gas phase, 298.15 K, bond dissociation enthalpies in kJ/mol, ±2 kJ/mol)

COc1cnccc1[N+](=O)[O-] + hydrogen fluoride, F -> fluoromethane, CF + O=[N+]([O-])c1ccncc1O
Broken: C-O in COc1cnccc1[N+](=O)[O-] 282, F-H in hydrogen fluoride, F 570
Formed: C-F in fluoromethane, CF 461, O-H in O=[N+]([O-])c1ccncc1O 410
ΔH = 852 - 871 = -19 kJ/mol

CC(C)CC(=O)N(C)CCC(=O)O + hydrogen fluoride, F -> CC(C)CC(=O)F + CNCCC(=O)O
Broken: C-N in CC(C)CC(=O)N(C)CCC(=O)O 377, F-H in hydrogen fluoride, F 570
Formed: C-F in CC(C)CC(=O)F 510, N-H in CNCCC(=O)O 398
ΔH = 947 - 908 = 39 kJ/mol